Geometry and vibrations of Fc1cccc(/C=C/NC[C@H]2CC[C@H]3C[C@H]3[C@H]3CC[C@H]23)c1, C19H24FN, computed (gas phase, Å, at the energy minimum):

45
C19H24FN
C -1.25 -0.77 -0.33
C -2.77 -2.51 0.89
H 3.28 3.08 2.14
H 5.63 6.16 0.28
H -1.76 -2.88 -3.05
H -0.03 -2.24 -1.30
H -3.58 -4.50 0.45
H -1.44 -5.56 -0.26
H -2.17 -3.15 2.89
H -3.60 -1.90 0.50
C 3.21 4.18 -1.06
C 1.00 2.15 -1.01
H -2.66 -0.22 2.09
H -2.16 -0.19 -0.54
H -0.64 -1.01 -2.38
H -0.30 0.96 -1.97
F 4.51 5.87 -2.03
C -0.92 -1.65 -1.54
H -2.95 -4.53 -1.89
H -2.95 -1.97 -2.16
C 3.54 3.66 1.26
C 4.19 5.15 -0.94
H 1.08 2.75 -1.91
C -1.51 -1.63 0.89
C -0.13 0.22 -0.03
C 4.87 5.40 0.24
C -1.99 -1.06 2.24
C -2.39 -3.83 -1.28
C 2.86 3.42 0.06
C 4.52 4.64 1.35
H 1.72 1.79 0.93
H -3.76 -2.33 2.92
H -0.64 -2.26 1.08
H -0.56 -4.00 -0.02
H 0.82 -0.33 0.09
H -0.33 0.72 0.92
C 1.83 2.38 0.03
H -1.24 -0.81 2.99
H 5.03 4.80 2.29
C -2.04 -2.57 -2.05
C -2.77 -3.83 0.17
H 2.74 4.04 -2.02
N -0.01 1.23 -1.05
C -2.79 -2.38 2.42
C -1.49 -4.49 -0.27

Vibrational wavenumbers, cm⁻¹: 4, 16, 32, 68, 78, 101, 115, 141, 184, 209, 239, 241, 254, 270, 283, 321, 343, 357, 367, 403, 404, 448, 457, 458, 471, 517, 524, 566, 579, 609, 632, 685, 696, 728, 766, 782, 800, 818, 819, 844, 861, 875, 895, 901, 903, 932, 945, 958, 970, 979, 983, 985, 998, 1017, 1039, 1049, 1059, 1063, 1088, 1093, 1099, 1124, 1140, 1142, 1154, 1170, 1173, 1176, 1184, 1206, 1220, 1229, 1232, 1244, 1252, 1265, 1270, 1283, 1295, 1300, 1301, 1322, 1339, 1341, 1350, 1372, 1380, 1389, 1395, 1399, 1410, 1430, 1432, 1483, 1488, 1489, 1491, 1508, 1511, 1521, 1524, 1526, 1630, 1658, 1703, 2958, 2998, 3001, 3012, 3016, 3027, 3043, 3054, 3057, 3058, 3060, 3115, 3128, 3141, 3148, 3154, 3176, 3178, 3181, 3198, 3206, 3223, 3236, 3643
Zero-point energy: 1027.5 kJ/mol
Entropy at 298.15 K (vibrations below 60 cm^-1 counted as 60): 585.3 J/(mol K)
Rotational constants (GHz): 0.844, 0.093, 0.087